Calculated bonds broken and formed (gas phase, 298.15 K, bond dissociation enthalpies in kJ/mol, ±2 kJ/mol):

NC(O)(CB(O)O)c1cccs1 + ammonia (N) -> NB(O)O + CC(N)(O)c1cccs1
Broken: B-C in NC(O)(CB(O)O)c1cccs1 452.8, N-H in ammonia (N) 448.6
Formed: B-N in NB(O)O 538.6, C-H in CC(N)(O)c1cccs1 432.4
ΔH = 901.4 - 971.0 = -69.6 kJ/mol

NC(O)(CC=O)OC(F)(F)F + hydrogen fluoride (F) -> NC(O)(CF)OC(F)(F)F + formaldehyde (C=O)
Broken: C-C in NC(O)(CC=O)OC(F)(F)F 363.1, F-H in hydrogen fluoride (F) 570.3
Formed: C-F in NC(O)(CF)OC(F)(F)F 472.5, C-H in formaldehyde (C=O) 368.5
ΔH = 933.4 - 841.0 = 92.4 kJ/mol